Conformers (computed, isolated molecules, atoms numbered as in the SMILES, hydrogens last, from a machine-learned potential, ±0.4 kJ/mol):

c1cnc2c(n1)CCCCC2:

conformer	shape	energy above the lowest (kJ/mol)
1	differs in other angles	0.00
2	differs in other angles	12.35

c1cnc2c(n1)CCCC[C@@H]2SC[C@@H]1CCOC1:

conformer	shape	energy above the lowest (kJ/mol)
1	C10-C11-S12-C13 171°; C11-S12-C13-C14 94°; S12-C13-C14-C15 178°	0.00
2	C10-C11-S12-C13 166°; C11-S12-C13-C14 -175°; S12-C13-C14-C15 -66°	2.74
3	C10-C11-S12-C13 169°; C11-S12-C13-C14 -167°; S12-C13-C14-C15 58°	5.16
4	C10-C11-S12-C13 160°; C11-S12-C13-C14 -110°; S12-C13-C14-C15 53°	5.33
5	C10-C11-S12-C13 56°; C11-S12-C13-C14 62°; S12-C13-C14-C15 172°	9.18